Computed electron affinities of radicals (isolated molecules, 298.15 K, from a machine-learned potential, ±3 kJ/mol)

{"radical": "C(=NC1CCC[N]C1)c1n[nH]c2c1CCN2", "anion": "C(=NC1CCC[N-]C1)c1n[nH]c2c1CCN2", "electron_affinity_kj_per_mol": 88.2}
{"radical": "C(=NC1CCCC1)C1CCC[N]1", "anion": "C(=NC1CCCC1)C1CCC[N-]1", "electron_affinity_kj_per_mol": 96.4}
{"radical": "C(=NC1CCCNC1)c1n[nH]c2c1CC[N]2", "anion": "C(=NC1CCCNC1)c1n[nH]c2c1CC[N-]2", "electron_affinity_kj_per_mol": 144.6}
{"radical": "C(=NC1CCCNC1)C1=N[N]C2=C1CCN2", "anion": "C(=NC1CCCNC1)c1n[n-]c2c1CCN2", "electron_affinity_kj_per_mol": 236.5}
{"radical": "C1=CC(C=NC2CCCOC2)=N[N]1", "anion": "C(=NC1CCCOC1)c1cc[n-]n1", "electron_affinity_kj_per_mol": 316.2}